**Geometry (computed, gas phase, Å, at the energy minimum)**

**N=C(CC(=O)O)C(=O)O, C4H5NO4**

Rotational constants (GHz): 3.810, 0.924, 0.747

14
N=C(CC(=O)O)C(=O)O
N -0.493 0.549 -1.565
C -0.596 -0.127 -0.496
C 0.318 -0.185 0.694
C 1.540 0.687 0.638
O 1.871 1.415 -0.264
O 2.259 0.559 1.764
C -1.820 -1.016 -0.388
O -2.031 -1.705 0.573
O -2.619 -0.955 -1.447
H 0.351 1.120 -1.566
H -0.246 0.062 1.594
H 0.635 -1.217 0.854
H 3.027 1.137 1.670
H -2.197 -0.324 -2.059

**N=C(CC(F)(F)F)c1ccc([N+](=O)[O-])cc1, C9H7F3N2O2**

Rotational constants (GHz): 1.362, 0.231, 0.207

23
N=C(CC(F)(F)F)c1ccc([N+](=O)[O-])cc1
N 1.899 0.204 -1.912
C 1.022 0.709 -1.135
C 0.888 2.205 -0.923
C 1.858 2.736 0.105
F 3.127 2.542 -0.267
F 1.699 2.151 1.297
F 1.689 4.050 0.279
C 0.096 -0.213 -0.426
C 0.037 -1.550 -0.837
C -0.802 -2.449 -0.204
C -1.582 -1.996 0.851
N -2.476 -2.944 1.532
O -3.169 -2.514 2.441
O -2.469 -4.103 1.145
C -1.548 -0.684 1.287
C -0.704 0.208 0.638
H 2.469 0.930 -2.342
H 1.110 2.720 -1.856
H -0.112 2.493 -0.612
H 0.662 -1.865 -1.659
H -0.863 -3.481 -0.510
H -2.166 -0.379 2.116
H -0.664 1.227 0.992

**N=C(CC1CC1)C(=O)O, C6H9NO2**

Rotational constants (GHz): 4.060, 0.869, 0.750

18
N=C(CC1CC1)C(=O)O
N -0.883 -1.418 1.044
C 0.174 -1.286 0.348
C 0.546 -0.147 -0.554
C -0.547 0.869 -0.722
C -0.181 2.304 -0.957
C -0.772 1.892 0.362
C 1.176 -2.418 0.463
O 2.213 -2.425 -0.143
O 0.802 -3.389 1.292
H -1.506 -0.620 0.931
H 1.444 0.322 -0.141
H 0.859 -0.564 -1.513
H -1.431 0.516 -1.236
H 0.871 2.549 -0.981
H -0.798 2.882 -1.627
H -0.113 1.857 1.218
H -1.784 2.198 0.579
H -0.070 -3.122 1.636

**N=C(CC1CCC1)C1CCC1, C10H17N**

Rotational constants (GHz): 2.164, 0.577, 0.530

28
N=C(CC1CCC1)C1CCC1
N -0.355 2.326 -0.826
C 0.093 1.160 -0.561
C -0.481 -0.023 -1.293
C -1.134 -1.023 -0.355
C -2.361 -0.570 0.468
C -2.967 -1.973 0.245
C -2.016 -2.138 -0.961
C 1.156 0.866 0.457
C 2.091 1.988 0.954
C 3.231 0.946 0.993
C 2.414 0.074 0.017
H 0.124 3.022 -0.253
H -1.214 0.353 -2.007
H 0.317 -0.520 -1.853
H -0.391 -1.472 0.309
H -2.918 0.196 -0.073
H -2.200 -0.234 1.491
H -2.700 -2.652 1.053
H -4.037 -2.043 0.063
H -1.564 -3.112 -1.134
H -2.487 -1.793 -1.881
H 0.697 0.359 1.311
H 2.264 2.722 0.167
H 1.833 2.503 1.876
H 3.302 0.477 1.973
H 4.221 1.267 0.678
H 2.417 -1.005 0.161
H 2.666 0.299 -1.020

**N=C(CC1CCC1)c1ccc(Cl)cc1, C12H14ClN**

Rotational constants (GHz): 1.304, 0.268, 0.244

28
N=C(CC1CCC1)c1ccc(Cl)cc1
N 1.414 2.063 0.629
C 0.383 1.338 0.413
C -0.263 0.471 1.465
C 0.052 -1.002 1.252
C 1.510 -1.477 1.444
C 0.950 -2.771 2.076
C -0.370 -2.012 2.341
C -0.173 1.316 -0.967
C -1.405 0.730 -1.259
C -1.915 0.737 -2.554
C -1.178 1.333 -3.565
Cl -1.801 1.346 -5.179
C 0.056 1.920 -3.303
C 0.549 1.908 -2.008
H 1.696 1.987 1.605
H 0.118 0.776 2.442
H -1.344 0.623 1.481
H -0.312 -1.334 0.278
H 2.143 -1.560 0.564
H 2.017 -0.863 2.190
H 1.476 -3.189 2.931
H 0.813 -3.548 1.326
H -1.309 -2.544 2.211
H -0.359 -1.540 3.325
H -1.991 0.264 -0.480
H -2.872 0.288 -2.775
H 0.614 2.377 -4.106
H 1.501 2.363 -1.779

**N=C(CC1CCC1)c1ccc(N)cc1, C12H16N2**

Rotational constants (GHz): 1.426, 0.344, 0.308

30
N=C(CC1CCC1)c1ccc(N)cc1
N 1.484 0.712 2.088
C 1.100 0.607 0.870
C 0.531 1.765 0.086
C -0.984 1.682 -0.011
C -1.758 2.886 -0.594
C -2.858 2.623 0.457
C -1.813 1.841 1.283
C 1.163 -0.725 0.223
C 0.897 -0.913 -1.134
C 0.971 -2.171 -1.717
C 1.311 -3.285 -0.951
N 1.443 -4.541 -1.538
C 1.580 -3.106 0.411
C 1.505 -1.850 0.983
H 1.381 1.674 2.403
H 0.802 2.692 0.596
H 0.968 1.809 -0.914
H -1.284 0.767 -0.524
H -2.030 2.860 -1.647
H -1.229 3.817 -0.383
H -3.626 1.959 0.065
H -3.333 3.483 0.921
H -2.128 0.940 1.804
H -1.298 2.497 1.987
H 0.631 -0.074 -1.761
H 0.769 -2.289 -2.773
H 0.906 -4.670 -2.379
H 1.336 -5.314 -0.904
H 1.850 -3.961 1.017
H 1.713 -1.713 2.034